**Conformers (calculated, isolated molecules, atoms numbered as in the SMILES, hydrogens last, ±0.1 kcal/mol)**

CS[C@H](N)[C@]1(C[C@@](C)(Br)N(C)C)C[C@@H](C(F)F)CN1

| conformer | shape | ΔE (kcal/mol) |
| --- | --- | --- |
| 1 | C1-S2-C3-N4 -140°; S2-C3-N4-H24 56°; S2-C3-C5-C6 -168°; C3-C5-C6-C7 70°; C5-C6-C7-C8 70° | 0.00 |
| 2 | C1-S2-C3-N4 -70°; S2-C3-N4-H24 -52°; S2-C3-C5-C6 -174°; C3-C5-C6-C7 74°; C5-C6-C7-C8 72° | 0.44 |
| 3 | C1-S2-C3-N4 -67°; S2-C3-N4-H24 -37°; S2-C3-C5-C6 57°; C3-C5-C6-C7 151°; C5-C6-C7-C8 65° | 2.47 |
| 4 | C1-S2-C3-N4 43°; S2-C3-N4-H24 -64°; S2-C3-C5-C6 58°; C3-C5-C6-C7 169°; C5-C6-C7-C8 79° | 2.92 |
| 5 | C1-S2-C3-N4 47°; S2-C3-N4-H24 52°; S2-C3-C5-C6 -71°; C3-C5-C6-C7 153°; C5-C6-C7-C8 63° | 5.44 |

C=C/C=C(\Cc1ccccc1)C(=O)CF

| conformer | shape | ΔE (kcal/mol) |
| --- | --- | --- |
| 1 | C1-C2-C3-C4 180°; C3-C4-C5-C6 -104°; C4-C5-C6-C7 -105°; C3-C4-C12-O13 -165°; C4-C12-C14-F15 42° | 0.00 |
| 2 | C1-C2-C3-C4 -180°; C3-C4-C5-C6 -76°; C4-C5-C6-C7 -59°; C3-C4-C12-O13 164°; C4-C12-C14-F15 -43° | 0.07 |
| 3 | C1-C2-C3-C4 179°; C3-C4-C5-C6 -84°; C4-C5-C6-C7 -73°; C3-C4-C12-O13 171°; C4-C12-C14-F15 -50° | 0.18 |
| 4 | C1-C2-C3-C4 -179°; C3-C4-C5-C6 -127°; C4-C5-C6-C7 -132°; C3-C4-C12-O13 22°; C4-C12-C14-F15 33° | 0.64 |

N[C@H](CBr)c1ccc([N+](=O)[O-])cc1

| conformer | shape | ΔE (kcal/mol) |
| --- | --- | --- |
| 1 | H14-N1-C2-C3 -58°; N1-C2-C3-Br4 65°; N1-C2-C5-C6 -149°; C7-C8-N9-O10 1° | 0.00 |
| 2 | H14-N1-C2-C3 -67°; N1-C2-C3-Br4 174°; N1-C2-C5-C6 -138°; C7-C8-N9-O10 -179° | 1.42 |
| 3 | H14-N1-C2-C3 177°; N1-C2-C3-Br4 -64°; N1-C2-C5-C6 -154°; C7-C8-N9-O10 2° | 1.52 |
| 4 | H14-N1-C2-C3 50°; N1-C2-C3-Br4 -61°; N1-C2-C5-C6 -172°; C7-C8-N9-O10 1° | 2.00 |
| 5 | H14-N1-C2-C3 60°; N1-C2-C3-Br4 60°; N1-C2-C5-C6 58°; C7-C8-N9-O10 1° | 2.51 |

CC(=O)OC(=S)CCC#N

| conformer | shape | ΔE (kcal/mol) |
| --- | --- | --- |
| 1 | C1-C2-O4-C5 -173°; C2-O4-C5-S6 -129°; O4-C5-C7-C8 64°; C5-C7-C8-C9 -71° | 0.00 |
| 2 | C1-C2-O4-C5 -174°; C2-O4-C5-S6 -127°; O4-C5-C7-C8 -125°; C5-C7-C8-C9 -176° | 0.43 |
| 3 | C1-C2-O4-C5 177°; C2-O4-C5-S6 131°; O4-C5-C7-C8 -39°; C5-C7-C8-C9 -56° | 1.63 |
| 4 | C1-C2-O4-C5 177°; C2-O4-C5-S6 121°; O4-C5-C7-C8 -92°; C5-C7-C8-C9 178° | 2.12 |

CO[C@H]1[C@H](OC)[C@H](S(C)(=O)=O)[C@H]2N[C@@H]3NCC[C@@H]3[C@@H]21

| conformer | shape | ΔE (kcal/mol) |
| --- | --- | --- |
| 1 | C1-O2-C3-C4 177°; C3-C4-O5-C6 76°; C4-C7-S8-C9 -67° | 0.00 |
| 2 | C1-O2-C3-C4 175°; C3-C4-O5-C6 67°; C4-C7-S8-C9 61° | 1.11 |
| 3 | C1-O2-C3-C4 175°; C3-C4-O5-C6 67°; C4-C7-S8-C9 64° | 1.13 |
| 4 | C1-O2-C3-C4 177°; C3-C4-O5-C6 82°; C4-C7-S8-C9 -81° | 1.57 |
| 5 | C1-O2-C3-C4 -74°; C3-C4-O5-C6 75°; C4-C7-S8-C9 -66° | 2.33 |

CO[C@H]1[C@H](OC)[C@H](S(C)(=O)=O)[C@@H]2N[C@@H]3NCC[C@@H]3[C@H]21

| conformer | shape | ΔE (kcal/mol) |
| --- | --- | --- |
| 1 | C1-O2-C3-C4 83°; C3-C4-O5-C6 129°; C4-C7-S8-C9 -69° | 0.00 |
| 2 | C1-O2-C3-C4 84°; C3-C4-O5-C6 132°; C4-C7-S8-C9 170°; hydrogen bond N13-H···O11 2.28 Å | 0.13 |
| 3 | C1-O2-C3-C4 83°; C3-C4-O5-C6 132°; C4-C7-S8-C9 170° | 1.08 |
| 4 | C1-O2-C3-C4 73°; C3-C4-O5-C6 157°; C4-C7-S8-C9 -175° | 1.14 |